Conformers, computed (isolated molecules, atoms numbered as in the SMILES, hydrogens last, ±0.4 kJ/mol):

CS[C@@H](C)[C@H]1C[C@@H](CCO)N[C@H](F)N1

conformer: shape, ΔE (kJ/mol)
- 1: C1-S2-C3-C4 130°; S2-C3-C5-C6 -68°; C6-C7-C8-C9 58°; C7-C8-C9-O10 65°; C8-C9-O10-H30 -47°; C3 on C5 equatorial; C8 on C7 equatorial; F13 on C12 axial; hydrogen bond O10-H···N11 2.04 Å, 0.00
- 2: C1-S2-C3-C4 -39°; S2-C3-C5-C6 -65°; C6-C7-C8-C9 55°; C7-C8-C9-O10 63°; C8-C9-O10-H30 -42°; C3 on C5 equatorial; C8 on C7 equatorial; F13 on C12 axial; hydrogen bond O10-H···N11 2.03 Å, 1.29
- 3: C1-S2-C3-C4 -63°; S2-C3-C5-C6 53°; C6-C7-C8-C9 55°; C7-C8-C9-O10 62°; C8-C9-O10-H30 -41°; C3 on C5 equatorial; C8 on C7 equatorial; F13 on C12 axial; hydrogen bond O10-H···N11 2.02 Å, 4.97
- 4: C1-S2-C3-C4 144°; S2-C3-C5-C6 54°; C6-C7-C8-C9 56°; C7-C8-C9-O10 62°; C8-C9-O10-H30 -41°; C3 on C5 equatorial; C8 on C7 equatorial; F13 on C12 axial; hydrogen bond O10-H···N11 2.01 Å, 6.18
- 5: C1-S2-C3-C4 131°; S2-C3-C5-C6 -68°; C6-C7-C8-C9 61°; C7-C8-C9-O10 175°; C8-C9-O10-H30 -178°; C3 on C5 equatorial; C8 on C7 equatorial; F13 on C12 axial, 11.68

CS[C@@H](C)[C@H]1CCNC1

- 1: C1-S2-C3-C4 78°; S2-C3-C5-C6 -59°, 0.00
- 2: C1-S2-C3-C4 66°; S2-C3-C5-C6 64°, 1.92
- 3: C1-S2-C3-C4 66°; S2-C3-C5-C6 63°, 2.38
- 4: C1-S2-C3-C4 -71°; S2-C3-C5-C6 55°, 4.12

CS[C@@H](C)N(C)c1ccoc1N(C)CN(C)c1nnc[nH]1

- 1: C1-S2-C3-C4 144°; S2-C3-N5-C6 -66°; C3-N5-C7-C8 -101°; O10-C11-N12-C13 60°; C11-N12-C14-N15 -149°, 0.00
- 2: C1-S2-C3-C4 175°; S2-C3-N5-C6 135°; C3-N5-C7-C8 44°; O10-C11-N12-C13 67°; C11-N12-C14-N15 -61°, 23.82
- 3: C1-S2-C3-C4 172°; S2-C3-N5-C6 -71°; C3-N5-C7-C8 141°; O10-C11-N12-C13 73°; C11-N12-C14-N15 -162°, 25.66
- 4: C1-S2-C3-C4 151°; S2-C3-N5-C6 -65°; C3-N5-C7-C8 -117°; O10-C11-N12-C13 19°; C11-N12-C14-N15 71°, 29.05
- 5: C1-S2-C3-C4 -172°; S2-C3-N5-C6 -63°; C3-N5-C7-C8 121°; O10-C11-N12-C13 -1°; C11-N12-C14-N15 158°, 36.38

CS[C@@H](C)OC(C)(C)c1nnsc1/C=N/c1nnns1

- 1: C1-S2-C3-C4 -59°; S2-C3-O5-C6 120°; C3-O5-C6-C7 -179°; O5-C6-C9-N10 136°; S12-C13-C14-N15 5°, 0.00
- 2: C1-S2-C3-C4 149°; S2-C3-O5-C6 80°; C3-O5-C6-C7 43°; O5-C6-C9-N10 150°; S12-C13-C14-N15 2°, 6.89
- 3: C1-S2-C3-C4 171°; S2-C3-O5-C6 139°; C3-O5-C6-C7 -63°; O5-C6-C9-N10 -156°; S12-C13-C14-N15 -4°, 9.31
- 4: C1-S2-C3-C4 78°; S2-C3-O5-C6 124°; C3-O5-C6-C7 63°; O5-C6-C9-N10 132°; S12-C13-C14-N15 4°, 11.06
- 5: C1-S2-C3-C4 -62°; S2-C3-O5-C6 165°; C3-O5-C6-C7 -159°; O5-C6-C9-N10 -142°; S12-C13-C14-N15 1°, 15.26